**Calculated acidities (isolated molecules, 298.15 K, machine-learned potential, ±0.5 kcal/mol)**

COC1CCC=CC1S:

ion formed       atom  deprotonation enthalpy (kcal/mol)
COC1CCC=CC1[S-]  S     348.5

CS(=O)C1C=CCCC1:

ion formed            atom  deprotonation enthalpy (kcal/mol)
CS(=O)[C-]1C=CCCC1    C     364.7
[CH2-]S(=O)C1C=CCCC1  C     373.5